Isomers, computed (isolated molecules, 298.15 K, ±0.3 kcal/mol):

C14H24N2O3

isomer	relative enthalpy (kcal/mol)
CO[C@@H]1CC[C@]23CCCCC[C@@]2([N+](=O)[O-])NC[C@@H]3C1	0.7
CO[C@@H]1CC[C@@]23CCCCC[C@@]2([N+](=O)[O-])NC[C@H]3C1	0.4
CO[C@@H]1CC[C@@]23CCCCC[C@]2([N+](=O)[O-])NC[C@@H]3C1	0.2
CO[C@@H]1CC[C@@]23CCCCC[C@]2([N+](=O)[O-])NC[C@H]3C1	0.0

C4H6N2O4

isomer	relative enthalpy (kcal/mol)
CC(=O)C/C(=N\O)[N+](=O)[O-]	45.4
CO[C@@](O)(C#N)C[N+](=O)[O-]	22.7
N#CCC(O)(O)C[N+](=O)[O-]	3.7
CC(=O)NCC(=O)[N+](=O)[O-]	0.0

C17H28N2O2S2

isomer	relative enthalpy (kcal/mol)
O=S(=O)(C#C[C@@H]1CCCSC1)N[C@@H]1CC[C@@H]2CCCCN[C@@H]2C1	3.7
O=S(=O)(C#C[C@@H]1CCCSC1)N[C@@H]1CC[C@@H]2CCCCN[C@H]2C1	3.6
O=S(=O)(C#C[C@@H]1CCCSC1)N[C@@H]1CC[C@H]2CCCCN[C@H]2C1	3.5
O=S(=O)(C#C[C@@H]1CCCSC1)N[C@@H]1CC[C@H]2CCCCN[C@@H]2C1	0.0